Torsional energies (calculated, isolated molecules, the rest relaxed at each angle, atoms numbered as in the SMILES, hydrogens last, from a machine-learned potential, ±0.1 kcal/mol)

**C=CC[C@@H]1CC[C@@H]1C#N**

C1-C2-C3-C4 angle (degrees),energy (kcal/mol)
0,0.4
30,2.0
60,3.4
90,0.9
120,0.0
150,1.1
180,2.3
210,1.3
240,0.5
270,1.2
300,2.3
330,1.5

**O=[N+]([O-])c1ccc(-c2ccco2)cc1**

O1-N2-C4-C5 angle (degrees),energy (kcal/mol)
0,0.0
30,1.0
60,3.9
90,5.9
120,3.9
150,1.0
180,0.0
210,1.0
240,3.9
270,5.9
300,3.9
330,1.0